Acidities, computed (gas phase, 298.15 K, machine-learned potential, ±2 kJ/mol):

NCC=Cc1ccccc1

{"ion_formed": "[NH-]CC=Cc1ccccc1", "atom": "N", "deprotonation_enthalpy_kj_per_mol": 1621}

C#CCC(=O)S

{"ion_formed": "C#CCC(=O)[S-]", "atom": "S", "deprotonation_enthalpy_kj_per_mol": 1387}
{"ion_formed": "C#C[CH-]C(=O)S", "atom": "C", "deprotonation_enthalpy_kj_per_mol": 1431}
{"ion_formed": "[C-]#CCC(=O)S", "atom": "C", "deprotonation_enthalpy_kj_per_mol": 1517}

COC(CCC#N)(OC)C1CC1

{"ion_formed": "COC(C[CH-]C#N)(OC)C1CC1", "atom": "C", "deprotonation_enthalpy_kj_per_mol": 1555}

CCS(=O)(=O)NC

{"ion_formed": "CCS(=O)(=O)[N-]C", "atom": "N", "deprotonation_enthalpy_kj_per_mol": 1457}
{"ion_formed": "C[CH-]S(=O)(=O)NC", "atom": "C", "deprotonation_enthalpy_kj_per_mol": 1551}

CCC(=O)N(C)CC(N)=O

{"ion_formed": "CCC(=O)N(C)CC([NH-])=O", "atom": "N", "deprotonation_enthalpy_kj_per_mol": 1478}
{"ion_formed": "CCC(=O)N(C)[CH-]C(N)=O", "atom": "C", "deprotonation_enthalpy_kj_per_mol": 1514}
{"ion_formed": "C[CH-]C(=O)N(C)CC(N)=O", "atom": "C", "deprotonation_enthalpy_kj_per_mol": 1523}